# Bond dissociation enthalpies (calculated, isolated molecules, 298.15 K, some bonds left out, ±0.02 eV)

## c1ccc(CC2CNCCO2)cc1

bond  radicals formed               bond dissociation enthalpy (eV)
C-H   [c]1ccc(CC2CNCCO2)cc1 + [H]   4.895
C-H   [c]1ccccc1CC1CNCCO1 + [H]     4.882
C-H   [c]1cccc(CC2CNCCO2)c1 + [H]   4.878
C-C   [c]1ccccc1 + [CH2]C1CNCCO1    4.512
C-H   [CH]1CNCC(Cc2ccccc2)O1 + [H]  4.217
C-H   c1ccc(C[C]2CNCCO2)cc1 + [H]   4.170
N-H   c1ccc(CC2C[N]CCO2)cc1 + [H]   4.116
C-H   [CH]1NCCOC1Cc1ccccc1 + [H]    4.028
C-H   [CH]1COC(Cc2ccccc2)CN1 + [H]  4.027
C-H   [CH](c1ccccc1)C1CNCCO1 + [H]  3.877
C-C   [CH2]c1ccccc1 + [CH]1CNCCO1   3.369

## CC(=O)CNC(=O)c1cccc(Cl)c1

bond  radicals formed                      bond dissociation enthalpy (eV)
C-H   CC(=O)CNC(=O)c1cc[c]c(Cl)c1 + [H]    4.973
C-H   CC(=O)CNC(=O)c1[c]c(Cl)ccc1 + [H]    4.902
C-H   CC(=O)CNC(=O)c1c[c]cc(Cl)c1 + [H]    4.901
C-H   CC(=O)CNC(=O)c1[c]ccc(Cl)c1 + [H]    4.855
N-H   CC(=O)C[N]C(=O)c1cccc(Cl)c1 + [H]    4.705
C-C   CC(=O)CN[C]=O + Clc1c[c]ccc1         4.415
C-N   CC(=O)C[NH] + O=[C]c1cccc(Cl)c1      4.254
C-Cl  CC(=O)CNC(=O)c1c[c]ccc1 + [Cl]       4.190
C-H   [CH2]C(=O)CNC(=O)c1cccc(Cl)c1 + [H]  4.176
C-N   [CH2]C(C)=O + [NH]C(=O)c1cccc(Cl)c1  3.936
C-C   [CH3] + O=[C]CNC(=O)c1cccc(Cl)c1     3.797
C-C   C[C]=O + [CH2]NC(=O)c1cccc(Cl)c1     3.403

## CC(=CCC#N)c1ccc(C#N)cc1

bond  radicals formed                    bond dissociation enthalpy (eV)
C-C   CC(=CCC#N)c1cc[c]cc1 + [C]#N       5.786
C-H   CC(=CCC#N)c1c[c]c(C#N)cc1 + [H]    4.973
C-H   CC(=CCC#N)c1[c]cc(C#N)cc1 + [H]    4.923
C-C   C[C]=CCC#N + N#Cc1cc[c]cc1         4.894
C-H   CC(=[C]CC#N)c1ccc(C#N)cc1 + [H]    4.798
C-C   [CH2]C=C(C)c1ccc(C#N)cc1 + [C]#N   4.360
C-C   [CH3] + N#CCC=[C]c1ccc(C#N)cc1     4.047
C-C   [CH]=C(C)c1ccc(C#N)cc1 + [CH2]C#N  4.027
C-H   [CH2]C(=CCC#N)c1ccc(C#N)cc1 + [H]  3.856
C-H   CC(=C[CH]C#N)c1ccc(C#N)cc1 + [H]   3.372

## CC(C)c1cc2ccc(N)cc2o1

bond  radicals formed                  bond dissociation enthalpy (eV)
C-H   CC(C)c1[c]c2ccc(N)cc2o1 + [H]    5.196
C-H   CC(C)c1cc2ccc(N)[c]c2o1 + [H]    5.012
C-H   CC(C)c1cc2c[c]c(N)cc2o1 + [H]    4.928
C-H   CC(C)c1cc2[c]cc(N)cc2o1 + [H]    4.906
C-C   C[CH]C + Nc1ccc2c[c]oc2c1        4.807
C-N   CC(C)c1cc2cc[c]cc2o1 + [NH2]     4.471
C-H   [CH2]C(C)c1cc2ccc(N)cc2o1 + [H]  4.449
N-H   CC(C)c1cc2ccc([NH])cc2o1 + [H]   3.805
C-H   C[C](C)c1cc2ccc(N)cc2o1 + [H]    3.528
C-C   [CH3] + C[CH]c1cc2ccc(N)cc2o1    3.142

## COC(=O)C1CC(OC)CCC1=O

bond  radicals formed                    bond dissociation enthalpy (eV)
C-O   C[O] + COC1CCC(=O)C([C]=O)C1       4.398
C-H   [CH2]OC(=O)C1CC(OC)CCC1=O + [H]    4.387
C-H   COC(=O)C1CC(OC)[CH]CC1=O + [H]     4.362
C-H   COC(=O)C1[CH]C(OC)CCC1=O + [H]     4.360
C-H   [CH2]OC1CCC(=O)C(C(=O)OC)C1 + [H]  4.231
C-H   CO[C]1CCC(=O)C(C(=O)OC)C1 + [H]    4.194
C-H   COC(=O)C1CC(OC)C[CH]C1=O + [H]     4.042
C-H   COC(=O)[C]1CC(OC)CCC1=O + [H]      4.022
C-O   [CH3] + COC1CCC(=O)C(C([O])=O)C1   3.877
C-O   COC(=O)C1C[CH]CCC1=O + C[O]        3.802
C-O   COC(=O)C1CC([O])CCC1=O + [CH3]     3.701
C-C   CO[C]=O + COC1C[CH]C(=O)CC1        3.664

## COCNC(=O)CN

bond  radicals formed         bond dissociation enthalpy (eV)
N-H   COC[N]C(=O)CN + [H]     4.774
N-H   COCNC(=O)C[NH] + [H]    4.328
C-N   COC[NH] + NC[C]=O       4.255
C-N   [CH2]OC + [NH]C(=O)CN   4.235
C-H   [CH2]OCNC(=O)CN + [H]   4.188
C-H   CO[CH]NC(=O)CN + [H]    4.098
C-H   COCNC(=O)[CH]N + [H]    3.880
C-O   [CH3] + NCC(=O)NC[O]    3.653
C-N   [CH2]C(=O)NCOC + [NH2]  3.649
C-C   COCN[C]=O + [CH2]N      3.571
C-O   C[O] + [CH2]NC(=O)CN    3.560